## Conformers of C=C[C@@]1(NC)CCCC[C@H](CC)[C@]1(O)OCF, computed (gas phase, atoms numbered as in the SMILES, hydrogens last, ±0.4 kJ/mol)

conformer: shape | ΔE (kJ/mol)
1: C1-C2-C3-N4 32°; C2-C3-N4-C5 153°; C9-C10-C11-C12 145°; C10-C13-O14-H39 157°; C10-C13-O15-C16 83°; hydrogen bond O14-H···N4 1.90 Å | 0.0
2: C1-C2-C3-N4 70°; C2-C3-N4-C5 146°; C9-C10-C11-C12 147°; C10-C13-O14-H39 158°; C10-C13-O15-C16 83°; hydrogen bond O14-H···N4 1.89 Å | 2.6
3: C1-C2-C3-N4 31°; C2-C3-N4-C5 63°; C9-C10-C11-C12 -61°; C10-C13-O14-H39 -59°; C10-C13-O15-C16 149° | 11.2
4: C1-C2-C3-N4 -100°; C2-C3-N4-C5 68°; C9-C10-C11-C12 -67°; C10-C13-O14-H39 -141°; C10-C13-O15-C16 178° | 15.9
5: C1-C2-C3-N4 -123°; C2-C3-N4-C5 -39°; C9-C10-C11-C12 73°; C10-C13-O14-H39 180°; C10-C13-O15-C16 87° | 24.5